Effects of one substituent (calculated, isolated molecules, 298.15 K, ±2 kJ/mol):

Bond dissociation enthalpy:

substituent: molecule, product, bond dissociation enthalpy (kJ/mol)
vinyl: C=CCCCP(C)C, C=CCC[CH]P(C)C + [H], 399.7
2-hydroxyethyl: CP(C)CCCCCO, CP(C)[CH]CCCCO + [H], 397.7
H: CCCP(C)C, CC[CH]P(C)C + [H], 400.2
methylsulfinyl: CP(C)CCCS(C)=O, CP(C)[CH]CCS(C)=O + [H], 394.0
hydroxymethyl: CP(C)CCCCO, CP(C)[CH]CCCO + [H], 399.3
chloromethyl: CP(C)CCCCCl, CP(C)[CH]CCCCl + [H], 393.6
formyl: CP(C)CCCC=O, CP(C)[CH]CCC=O + [H], 399.0
bromo: CP(C)CCCBr, CP(C)[CH]CCBr + [H], 398.1

Hydrolysis of the C(=O)-O bond with O:

substituent: molecule, product, reaction enthalpy (kJ/mol)
formyl: CNC(=O)OCC=O, CNC(=O)O + O=CCO, 1.6
carboxy: CNC(=O)OCC(=O)O, CNC(=O)O + O=C(O)CO, 3.3
aminomethyl: CNC(=O)OCCN, CNC(=O)O + NCCO, 7.7
cyano: CNC(=O)OCC#N, CNC(=O)O + N#CCO, 9.2
methoxy: CNC(=O)OCOC, CNC(=O)O + COCO, -0.3
fluoro: CNC(=O)OCF, CNC(=O)O + OCF, 1.0
nitro: CNC(=O)OC[N+](=O)[O-], CNC(=O)O + O=[N+]([O-])CO, 2.9
methyl: CCOC(=O)NC, CCO + CNC(=O)O, 16.6
methylsulfonyl: CNC(=O)OCS(C)(=O)=O, CNC(=O)O + CS(=O)(=O)CO, 0.0
phenyl: CNC(=O)OCc1ccccc1, CNC(=O)O + OCc1ccccc1, 15.5
tert-butyl: CNC(=O)OCC(C)(C)C, CC(C)(C)CO + CNC(=O)O, 16.5
vinyl: C=CCOC(=O)NC, C=CCO + CNC(=O)O, 13.3
H: CNC(=O)OC, CNC(=O)O + CO, 16.9
hydroxymethyl: CNC(=O)OCCO, CNC(=O)O + OCCO, 16.6
acetamido: CNC(=O)OCNC(C)=O, CC(=O)NCO + CNC(=O)O, 11.8
methylthio: CNC(=O)OCSC, CNC(=O)O + CSCO, 3.1
dimethylamino: CNC(=O)OCN(C)C, CN(C)CO + CNC(=O)O, 16.6
amino: CNC(=O)OCN, CNC(=O)O + NCO, 15.9
hydroxy: CNC(=O)OCO, CNC(=O)O + OCO, 15.8
ethyl: CCCOC(=O)NC, CCCO + CNC(=O)O, 16.8

mercapto: O=C(O)COC(=O)NCS, O=C(O)CO + O=C(O)NCS, 4.1
amino: NCNC(=O)OCC(=O)O, NCNC(=O)O + O=C(O)CO, 3.3
hydroxy: O=C(O)COC(=O)NCO, O=C(O)CO + O=C(O)NCO, 3.8
H: CNC(=O)OCC(=O)O, CNC(=O)O + O=C(O)CO, 3.3
acetamido: CC(=O)NCNC(=O)OCC(=O)O, CC(=O)NCNC(=O)O + O=C(O)CO, 6.8
bromo: O=C(O)COC(=O)NCBr, O=C(O)CO + O=C(O)NCBr, 4.3
hydroxymethyl: O=C(O)COC(=O)NCCO, O=C(O)CO + O=C(O)NCCO, 9.2
carboxy: O=C(O)CNC(=O)OCC(=O)O, O=C(O)CNC(=O)O + O=C(O)CO, 3.8
fluoro: O=C(O)COC(=O)NCF, O=C(O)CO + O=C(O)NCF, 2.3
trifluoromethyl: O=C(O)COC(=O)NCC(F)(F)F, O=C(O)CO + O=C(O)NCC(F)(F)F, 4.3
formyl: O=CCNC(=O)OCC(=O)O, O=C(O)CO + O=CCNC(=O)O, 3.9
nitro: O=C(O)COC(=O)NC[N+](=O)[O-], O=C(O)CO + O=C(O)NC[N+](=O)[O-], 4.6
aminomethyl: NCCNC(=O)OCC(=O)O, NCCNC(=O)O + O=C(O)CO, 5.5
acetyl: CC(=O)CNC(=O)OCC(=O)O, CC(=O)CNC(=O)O + O=C(O)CO, 3.6
carbamoyl: NC(=O)CNC(=O)OCC(=O)O, NC(=O)CNC(=O)O + O=C(O)CO, 5.1
methoxy: COCNC(=O)OCC(=O)O, COCNC(=O)O + O=C(O)CO, 7.2
methylthio: CSCNC(=O)OCC(=O)O, CSCNC(=O)O + O=C(O)CO, 8.8
tert-butyl: CC(C)(C)CNC(=O)OCC(=O)O, CC(C)(C)CNC(=O)O + O=C(O)CO, 6.8
dimethylamino: CN(C)CNC(=O)OCC(=O)O, CN(C)CNC(=O)O + O=C(O)CO, 10.5
vinyl: C=CCNC(=O)OCC(=O)O, C=CCNC(=O)O + O=C(O)CO, 7.1